Electron affinities of radicals, computed (isolated molecules, 298.15 K, ±2 kJ/mol):

{"radical": "[CH2]C(=O)NC1CCCCC1C(C)(C)C", "anion": "[CH2-]C(=O)NC1CCCCC1C(C)(C)C", "electron_affinity_kj_per_mol": 158}
{"radical": "CC(=O)[N]C1CCCCC1C(C)(C)C", "anion": "CC(=O)[N-]C1CCCCC1C(C)(C)C", "electron_affinity_kj_per_mol": 271}